**Computed conformers of N#C[C@@H]1S[C@H](Br)C[C@]1(F)CCO (gas phase, atoms numbered as in the SMILES, hydrogens last, machine-learned potential, ±0.004 eV)**

conformer: shape, relative energy (eV)
- 1: C7-C8-C10-C11 175°; C8-C10-C11-O12 64°; C10-C11-O12-H21 66°, 0.000
- 2: C7-C8-C10-C11 169°; C8-C10-C11-O12 64°; C10-C11-O12-H21 175°, 0.045
- 3: C7-C8-C10-C11 67°; C8-C10-C11-O12 -71°; C10-C11-O12-H21 -176°, 0.067
- 4: C7-C8-C10-C11 178°; C8-C10-C11-O12 -74°; C10-C11-O12-H21 52°, 0.087
- 5: C7-C8-C10-C11 67°; C8-C10-C11-O12 75°; C10-C11-O12-H21 -56°, 0.100